Calculated geometry (gas phase, Å, at the energy minimum)

43
C14H23BrF3NO
C 0.589 -1.275 -0.781
H -2.899 0.318 1.744
C -2.328 -0.546 1.412
C 0.250 -1.775 -2.190
N -0.729 2.910 1.726
C -0.247 1.649 -2.682
H 2.398 -1.219 0.420
H -0.211 0.836 -3.404
H -2.499 -0.654 0.345
C 2.103 1.353 -1.871
C 0.629 1.367 -1.461
H 0.886 -1.680 1.968
C -0.142 -1.752 1.609
C 0.042 0.184 -0.610
Br 1.649 1.081 1.629
H 0.277 -3.214 0.097
F 0.478 -3.093 -2.305
H 0.212 -0.056 3.672
C -0.143 0.639 0.865
H 2.337 2.330 -2.294
H -1.403 -0.748 3.827
H 2.312 0.612 -2.638
H 2.701 -0.965 -1.290
H 0.135 2.928 2.234
C -0.799 -0.028 3.272
H 0.104 2.552 -3.185
C -0.842 -0.407 1.792
H -0.645 -2.486 2.242
H -1.218 0.962 3.448
F 0.977 -1.192 -3.153
H -0.997 0.115 -0.936
C -1.003 1.928 0.840
F -1.038 -1.584 -2.509
H -1.293 3.739 1.667
H -1.281 1.805 -2.382
O -1.954 1.990 0.082
H 2.300 -2.572 -0.700
H 0.533 2.246 -0.820
C -0.173 -2.224 0.169
H -2.722 -1.430 1.916
C 2.093 -1.510 -0.579
H -1.208 -2.324 -0.160
H 2.770 1.193 -1.028

Structure: CC(C)[C@H]1[C@](C)(C(F)(F)F)CCC(C)(C)[C@]1(Br)C(N)=O

43
C14H23BrF3NO
N 0.264 2.822 -1.641
H 0.701 3.133 -2.489
H -2.044 1.299 -2.046
H 1.800 -1.271 -1.548
H -0.852 0.277 -2.866
C -1.751 -0.655 -1.106
C -3.141 -0.751 -0.474
H -0.459 3.367 -1.211
H -3.154 -1.479 0.338
H 2.855 0.205 1.738
Br -1.588 2.207 0.596
F 0.536 -3.797 0.911
C -1.791 0.276 -2.316
C -0.340 -2.832 0.591
C 0.562 1.573 -1.235
C 1.497 -1.314 1.092
C 0.429 1.014 2.605
C 1.736 2.528 1.150
H 2.323 2.647 0.241
H -0.090 1.920 2.909
H -1.547 -1.639 -1.515
C 1.033 -1.987 -1.278
H 2.281 -2.057 0.955
H -0.269 0.184 2.689
H 1.104 -1.459 2.099
H 1.027 3.352 1.222
H 1.243 0.839 3.311
C 2.082 0.077 0.976
F -1.042 -2.578 1.709
C -0.048 1.032 0.073
H -3.467 0.208 -0.076
H 1.487 -2.973 -1.178
C 0.389 -1.587 0.054
H -3.868 -1.072 -1.220
H -2.568 -0.081 -2.992
H 2.418 2.595 1.999
H 2.557 0.216 0.007
C 1.031 1.172 1.202
O 1.374 0.888 -1.834
C -0.653 -0.407 -0.013
H -1.177 -0.478 0.940
H 0.315 -2.026 -2.093
F -1.195 -3.388 -0.277

Structure: CC(C)[C@H]1[C@](C)(C(F)(F)F)CCC(C)(C)[C@@]1(Br)C(N)=O

43
C14H23BrF3NO
H 0.470 2.660 -0.428
C -0.085 0.086 0.732
H -1.116 0.659 3.215
C -1.145 -0.412 3.011
H -1.011 -2.679 1.395
H 2.116 2.282 -0.867
H 0.749 -2.668 1.185
C 0.634 1.124 -1.918
H -2.784 1.382 -1.607
H 0.338 2.358 1.908
H -1.785 -2.880 -1.277
C -1.201 -0.104 -3.048
H -2.167 -0.600 -2.957
N -0.802 -2.831 -1.462
H -0.305 -3.645 -1.775
F 3.053 -0.014 -0.738
C -0.051 -1.781 -1.073
F 3.554 0.906 1.110
H 0.044 -2.806 2.790
H -2.140 -0.661 2.647
H 0.584 1.834 -2.747
O 1.161 -1.778 -1.183
H -0.993 -0.935 3.956
H -1.539 2.509 -2.142
Br -2.629 -0.916 -0.085
H 2.058 2.630 1.641
F 2.596 -1.010 1.113
C 1.237 0.931 0.562
C -0.057 -0.817 2.014
C -0.777 0.547 -1.731
C -1.756 1.695 -1.448
C 1.301 1.865 1.789
H -0.791 0.882 0.973
H -1.291 0.673 -3.808
C -0.726 -0.500 -0.562
H -1.683 2.092 -0.437
C 2.594 0.175 0.498
H 1.535 1.339 2.712
C -0.069 -2.331 1.815
H -0.466 -0.829 -3.396
H 0.887 -0.599 2.507
C 1.140 1.834 -0.677
H 1.318 0.331 -2.208

Structure: CC(C)[C@H]1[C@@](C)(C(F)(F)F)CCC(C)(C)[C@@]1(Br)C(N)=O